## Acidities, computed (gas phase, 298.15 K, ±2 kJ/mol)

### CSCN=CCC(C)=O

ion formed: atom; deprotonation enthalpy (kJ/mol)
CSCN=C[CH-]C(C)=O: C; 1429
[CH2-]C(=O)CC=NCSC: C; 1503

### C=Cc1cc(C)[nH]n1

C=Cc1cc(C)[n-]n1: N; 1467

### C=C(C)C=C(C)O

C=C(C)C=C(C)[O-]: O; 1458

### OB(O)C1C=CCCC1

[O-]B(O)C1C=CCCC1: O; 1485

### CN(C)C(C)(C)CO

CN(C)C(C)(C)C[O-]: O; 1567

### C=CC(CCO)SC#N

C=CC(CC[O-])SC#N: O; 1515